Calculated electron affinities of radicals (gas phase, 298.15 K, ±1.9 kJ/mol)

radical: anion; electron affinity (kJ/mol)
- CC(=S)O[CH]C#N: CC(=S)O[CH-]C#N; 202
- CC(=S)O[CH]C(=O)O: CC(=S)O[CH-]C(=O)O; 214
- CC(=S)OCC([O])=O: CC(=S)OCC(=O)[O-]; 377
- CC(=S)O[CH]C(N)=O: CC(=S)O[CH-]C(N)=O; 190
- CC(=S)OCC([NH])=O: CC(=S)OCC([NH-])=O; 307
- CC(=S)OCCC([O])=O: CC(=S)OCCC(=O)[O-]; 358
- CC(=S)OCCC[O]: CC(=S)OCCC[O-]; 208
- CC(=S)OCC[O]: CC(=S)OCC[O-]; 229